## Calculated proton affinities (gas phase, 298.15 K, ±2 kJ/mol)

### Clc1ccc(Oc2ccccc2)o1

{"ion_formed": "Clc1ccc([OH+]c2ccccc2)o1", "atom": "O", "proton_affinity_kj_per_mol": 738}

### CS(=O)(=O)C1NC(=O)C1OC(F)(F)F

{"ion_formed": "CS(=O)(=O)C1NC(=[OH+])C1OC(F)(F)F", "atom": "O", "proton_affinity_kj_per_mol": 809}
{"ion_formed": "CS(=O)(=[OH+])C1NC(=O)C1OC(F)(F)F", "atom": "O", "proton_affinity_kj_per_mol": 771}

### CC(=O)Oc1nccc(-c2ccccc2)n1

{"ion_formed": "CC(=O)Oc1nc(-c2ccccc2)cc[nH+]1", "atom": "N", "proton_affinity_kj_per_mol": 944}
{"ion_formed": "CC(=O)Oc1nccc(-c2ccccc2)[nH+]1", "atom": "N", "proton_affinity_kj_per_mol": 939}

### CS(=O)(=O)c1c[nH]c(Cl)n1

{"ion_formed": "CS(=O)(=O)c1c[nH]c(Cl)[nH+]1", "atom": "N", "proton_affinity_kj_per_mol": 893}
{"ion_formed": "CS(=O)(=[OH+])c1c[nH]c(Cl)n1", "atom": "O", "proton_affinity_kj_per_mol": 841}

### NCc1ccc(C(N)=O)s1

{"ion_formed": "NCc1ccc(C(N)=[OH+])s1", "atom": "O", "proton_affinity_kj_per_mol": 912}
{"ion_formed": "NC(=O)c1ccc(C[NH3+])s1", "atom": "N", "proton_affinity_kj_per_mol": 906}